Isomers (calculated, isolated molecules, 298.15 K)

**C8H19NO2SSi (±1 kJ/mol)**

isomer	enthalpy above the lowest of these (kJ/mol)
CO/C(C[Si](C)(C)C)=N\C[S@](C)=O	22.9
CO/C(C[Si](C)(C)C)=N/C[S@](C)=O	0.0

**C12H26BN2O3PS (±1.3 kJ/mol)**

isomer	enthalpy above the lowest of these (kJ/mol)
CC(=O)NC[P@](CC(C)(C)C)N1CCCS[C@H]1B(O)O	2.0
CC(=O)NC[P@](CC(C)(C)C)N1CCCS[C@@H]1B(O)O	0.0

**C9H12BNO2 (±2 kJ/mol)**

isomer	enthalpy above the lowest of these (kJ/mol)
CCBCc1ccc([N+](=O)[O-])cc1	425.6
COC(=O)BCc1ccc(N)cc1	172.2
COc1ccc(BCC(N)=O)cc1	144.6
Nc1ccc(BCCC(=O)O)cc1	77.2
CC(=O)NBCOc1ccccc1	57.1
CC(=O)OBCc1ccc(N)cc1	0.0

**C8H16FN (±0.8 kJ/mol)**

isomer	enthalpy above the lowest of these (kJ/mol)
CN(C)[C@H]1CCC[C@@H](F)C1	0.1
CN(C)[C@H]1CCC[C@H](F)C1	0.0

**C5H11O3PS (±0.8 kJ/mol)**

isomer	enthalpy above the lowest of these (kJ/mol)
COP(=O)(/C=C\CS)OC	2.5
COP(=O)(/C=C/CS)OC	0.0

**C3H4FN3 (±1.4 kJ/mol)**

isomer	enthalpy above the lowest of these (kJ/mol)
FCn1ccnn1	119.5
Nc1c[nH]nc1F	78.1
Nc1cc(F)n[nH]1	59.1
FCc1nc[nH]n1	39.5
Nc1nc(F)c[nH]1	0.0

**C16H23N3S2 (±4 kJ/mol)**

isomer	enthalpy above the lowest of these (kJ/mol)
c1ccc(S[C@H]2CCCN[C@]34CCCS[C@H]3CN[C@H]24)nc1	24.3
c1nc2c(cc1NC[C@H]1SCN[C@H]3CCC[C@H]13)CCSC2	0.0

**C7H11F3N2O4 (±1.1 kJ/mol)**

isomer	enthalpy above the lowest of these (kJ/mol)
CO[C@H]1NCC[C@@H](OC(F)(F)F)[C@H]1[N+](=O)[O-]	12.2
CO[C@H]1NCC[C@H](OC(F)(F)F)[C@H]1[N+](=O)[O-]	8.6
CO[C@H]1NCC[C@H](OC(F)(F)F)[C@@H]1[N+](=O)[O-]	2.3
CO[C@H]1NCC[C@@H](OC(F)(F)F)[C@@H]1[N+](=O)[O-]	0.0